Reaction enthalpies from bond strengths (computed, isolated molecules, 298.15 K, bond dissociation enthalpies in kJ/mol, from a machine-learned potential, ±1.9 kJ/mol)

NCCc1nnsn1 + hydrogen, [H][H] → ethylamine, CCN + c1nnsn1; broken C-C in NCCc1nnsn1 463.5, H-H in hydrogen, [H][H] 435.4; formed C-H in ethylamine, CCN 425.7, C-H in c1nnsn1 488.7; ΔH 898.9 - 914.4 = -15.5 kJ/mol